# Heats of reaction (computed, gas phase, 298.15 K, machine-learned potential, ±0.6 kcal/mol)

reaction: type | ΔH (kcal/mol) | ΔG (kcal/mol)
CC(C)CO + CCSC -> CSCCC(C)CO + C: reverse of the exchange of groups with methane | -3.8 | -0.5
O=C(O)c1nnns1 + Cl -> O=C(Cl)c1nnns1 + O: reverse of the hydrolysis of the acyl chloride | 12.2 | 11.2
CC(=O)Nc1cccc(CN)c1C=NO + O -> CC(=O)Nc1cccc(CN)c1C=O + NO: reverse of the oxime formation | 11.4 | 10.1
CC(=O)NCN=CCC(=O)O + N -> CC(=O)NCN=CCC(N)=O + O: reverse of the hydrolysis of the C(=O)-N bond | -3.4 | -3.2
O=S(CCl)CPc1ccc(Cl)cc1 + Cl -> CS(=O)CPc1ccc(Cl)cc1 + ClCl: reverse of the chlorination of a saturated carbon | 25.3 | 24.1
CS(=O)C1(C)CCCC1 + O -> CSC1(C)CCCC1 + OO: reverse of the oxidation of the sulfur atom with hydrogen peroxide | 53.4 | 51.5
CP(C)c1ncc(CCl)s1 + Cl -> Cc1cnc(P(C)C)s1 + ClCl: reverse of the chlorination of a saturated carbon | 25.7 | 25.2
CC(C)C(Cl)OC(=O)CF + Cl -> CC(C)COC(=O)CF + ClCl: reverse of the chlorination of a saturated carbon | 30.1 | 29.2